Calculated positions (Å), a relaxed molecule. Atoms in the order of the SMILES, hydrogens last

N#CC[C@H](Cl)c1ccncc1

18
N#CC[C@H](Cl)c1ccncc1
N -0.628 2.572 1.931
C -0.328 2.396 0.829
C 0.093 2.149 -0.551
C 1.016 0.928 -0.622
Cl 1.601 0.794 -2.308
C 0.332 -0.335 -0.181
C 0.673 -0.928 1.026
C -0.023 -2.060 1.438
N -1.009 -2.619 0.738
C -1.327 -2.040 -0.424
C -0.696 -0.909 -0.923
H -0.786 1.983 -1.172
H 0.616 3.026 -0.927
H 1.898 1.101 -0.012
H 1.460 -0.518 1.645
H 0.226 -2.536 2.378
H -2.128 -2.506 -0.984
H -0.990 -0.501 -1.880

Triple bond: N1#C2
Aromatic bonds: C6:C7, C6:C11, C7:C8, C8:N9, N9:C10, C10:C11